## Fish of single atoms of Al, Cl and H, Al5H5Cl4, computed

Start (Å):
H (3.64, 0.86, 0.04); Al (1.95, 1.65, 0.05); Cl (0.32, 2.46, -0.04); H (-1.17, 1.48, 0.01); Al (-2.55, 0.41, 0.01); Cl (-3.88, -0.85, -0.04); H (-5.11, -1.72, 0.05); Al (-5.08, -0.01, 0.02); Cl (-5.11, 1.71, -0.04); H (-3.94, 0.70, 0.00); Al (-1.11, -1.65, -0.01); Cl (0.24, -2.38, 0.05); H (1.87, -1.66, -0.06); Al (3.52, -0.77, 0.03)

Relaxed: Al2H3Cl2, Al2Cl2 and AlH2
Energy released: 39.9 eV, ±2%

Heated to 2200 K, 1.5 ps at each temperature: AlHCl2, AlHCl, AlH2, AlCl and AlH

## Wheel of single atoms of Cl and Na, Na13Cl13

Start (Å):
Na (7.66, 2.78, -0.03); Cl (6.27, 5.21, 0.08); Na (4.18, 7.22, -0.13); Cl (1.36, 7.99, 0.09); Na (-1.30, 8.12, 0.02); Cl (-4.18, 7.18, 0.02); Na (-6.23, 5.29, -0.03); Cl (-7.67, 2.87, 0.04); Na (-8.25, -0.02, -0.00); Cl (-7.67, -2.86, 0.03); Na (-6.21, -5.15, -0.02); Cl (-4.12, -7.34, 0.03); Na (-1.42, -7.94, 0.03); Cl (1.33, -7.97, -0.06); Na (4.14, -7.31, -0.04); Cl (6.28, -5.19, -0.00); Na (7.52, -2.79, -0.03); Cl (-5.61, -0.00, 0.04); Na (-2.83, 0.05, 0.02); Cl (0.00, 0.06, 0.07); Na (2.75, 0.01, 0.09); Cl (5.58, -0.06, -0.03); Na (-0.02, -5.51, 0.08); Cl (-0.06, -2.81, -0.01); Na (-0.00, 2.77, -0.02); Cl (-0.05, 5.57, -0.03)

Relaxed: Na13Cl13
Energy released: 11.8 eV, ±2%